Enthalpies of isomers, calculated (isolated molecules, 298.15 K)

**C16H17NO (±0.012 eV)**

| isomer | relative enthalpy (eV) |
| --- | --- |
| COc1ccc([C@H]2C[C@@H]2c2ccc(N)cc2)cc1 | 0.000 |
| COc1ccc([C@H]2C[C@H]2c2ccc(N)cc2)cc1 | 0.032 |

**C11H13N3O (±0.011 eV)**

| isomer | relative enthalpy (eV) |
| --- | --- |
| N#C[C@](N)(Cc1ccc(N)cc1)[C@H]1CO1 | 0.000 |
| N#C[C@](N)(Cc1ccc(N)cc1)[C@@H]1CO1 | 0.003 |

**C11H10ClFS (±0.01 eV)**

| isomer | relative enthalpy (eV) |
| --- | --- |
| C=C[C@H](F)S/C=C/c1ccc(Cl)cc1 | 0.000 |
| C=C[C@H](F)S/C=C\c1ccc(Cl)cc1 | 0.028 |

**C12H20O2 (±0.01 eV)**

| isomer | relative enthalpy (eV) |
| --- | --- |
| C=C[C@H](C[C@@H](C=C)C(C)C)OC(C)=O | 0.000 |
| C=C[C@@H](C[C@@H](C=C)C(C)C)OC(C)=O | 0.048 |

**C6H12OSi (±0.016 eV)**

| isomer | relative enthalpy (eV) |
| --- | --- |
| OCC/C=C/C=C/[SiH3] | 0.000 |
| CC#CC[SiH2]CCO | 0.205 |

**C8H11ClO (±0.02 eV)**

| isomer | relative enthalpy (eV) |
| --- | --- |
| C=C[C@H]1CCC(=O)[C@H](Cl)C1 | 0.000 |
| C=C(C)[C@H]1CC[C@@H](Cl)C1=O | 0.059 |
| O=C[C@H]1C=CCC[C@@H]1CCl | 0.098 |
| O=C(/C=C/CCl)CC1CC1 | 1.074 |
| C=CC[C@H](C=O)/C=C/CCl | 1.085 |
| O=C(/C=C/CC1CC1)CCl | 1.119 |
| OCC/C=C/C=C/C=C/Cl | 1.120 |
| O=C=C(CCl)CC1CCC1 | 1.248 |
| O=C[C@H](Cl)/C=C/C1CCC1 | 1.271 |
| C=C(C)/C=C/OCC(=C)Cl | 1.491 |
| C=CC/C=C/O[C@H](Cl)C=C | 1.763 |
| C=CC[C@H](C=C)O/C=C\Cl | 1.849 |

**C9H13N3O (±0.02 eV)**

| isomer | relative enthalpy (eV) |
| --- | --- |
| CCNC(=O)Nc1ccc(N)cc1 | 0.000 |
| CC(C)(C)c1ccnc(C(N)=O)n1 | 0.056 |
| O=C(NC1CCCC1)c1ncc[nH]1 | 0.110 |
| CC(=O)Nc1cccc(N(C)C)n1 | 0.353 |

**C12H13NO3 (±0.011 eV)**

| isomer | relative enthalpy (eV) |
| --- | --- |
| O=C(/C=C/C[N+](=O)[O-])CCc1ccccc1 | 0.000 |
| O=C(/C=C\C[N+](=O)[O-])CCc1ccccc1 | 0.023 |